**Computed effects of one substituent (gas phase, 298.15 K, machine-learned potential, ±0.5 kcal/mol)**

Bond dissociation enthalpy:

| substituent | molecule | product | bond dissociation enthalpy (kcal/mol) |
| --- | --- | --- | --- |
| methylsulfonyl | CS(=O)(=O)CCCCCN | CS(=O)(=O)C[CH]CCCN + [H] | 95.4 |
| mercapto | NCCCCCS | NCCC[CH]CS + [H] | 97.8 |
| cyclopropyl | NCCCCCC1CC1 | NCCC[CH]CC1CC1 + [H] | 99.0 |
| acetoxy | CC(=O)OCCCCCN | CC(=O)OC[CH]CCCN + [H] | 99.0 |
| trifluoromethyl | NCCCCCC(F)(F)F | NCCC[CH]CC(F)(F)F + [H] | 99.5 |

Deprotonation enthalpy:

| substituent | molecule | product | deprotonation enthalpy (kcal/mol) |
| --- | --- | --- | --- |
| cyanomethyl | N#CCNC(=S)NCl | N#CCNC(=S)[N-]Cl | 323.0 |
| 4-methylphenyl | Cc1ccc(NC(=S)NCl)cc1 | Cc1ccc(NC(=S)[N-]Cl)cc1 | 327.1 |
| methoxymethyl | COCNC(=S)NCl | COCNC(=S)[N-]Cl | 329.0 |
| propargyl | C#CCNC(=S)NCl | C#CCNC(=S)[N-]Cl | 330.5 |
| H | NC(=S)NCl | NC(=S)[N-]Cl | 330.9 |

Proton affinity:

| substituent | molecule | product | proton affinity (kcal/mol) |
| --- | --- | --- | --- |
| fluoro | CC(=O)OCN(C)C(=O)CF | CC(=O)OCN(C)C(=[OH+])CF | 215.1 |
| methoxy | COCC(=O)N(C)COC(C)=O | COCC(=[OH+])N(C)COC(C)=O | 221.0 |
| H | CC(=O)OCN(C)C(C)=O | CC(=O)OCN(C)C(C)=[OH+] | 221.7 |
| amino | CC(=O)OCN(C)C(=O)CN | CC(=O)OCN(C)C(=[OH+])CN | 222.3 |
| acetamido | CC(=O)NCC(=O)N(C)COC(C)=O | CC(=O)NCC(=[OH+])N(C)COC(C)=O | 223.7 |